**Conformers of CC(C)c1cccc(NC(=O)CC(=O)O)c1, computed (isolated molecules, atoms numbered as in the SMILES, hydrogens last, ±0.1 kcal/mol)**

conformer,shape,energy above the lowest (kcal/mol)
1,C1-C2-C4-C5 118°; C7-C8-N9-C10 180°; C8-N9-C10-O11 0°; N9-C10-C12-C13 -2°; C10-C12-C13-O14 2°; hydrogen bond N9-H···O14 1.89 Å,0.00
2,C1-C2-C4-C5 63°; C7-C8-N9-C10 0°; C8-N9-C10-O11 0°; N9-C10-C12-C13 17°; C10-C12-C13-O14 -22°; hydrogen bond N9-H···O14 1.90 Å,0.29
3,C1-C2-C4-C5 125°; C7-C8-N9-C10 0°; C8-N9-C10-O11 0°; N9-C10-C12-C13 16°; C10-C12-C13-O14 -21°; hydrogen bond N9-H···O14 1.91 Å,0.33
4,C1-C2-C4-C5 -61°; C7-C8-N9-C10 -178°; C8-N9-C10-O11 -2°; N9-C10-C12-C13 142°; C10-C12-C13-O14 -151°; hydrogen bond O15-H···O11 1.74 Å,1.21
5,C1-C2-C4-C5 118°; C7-C8-N9-C10 -7°; C8-N9-C10-O11 2°; N9-C10-C12-C13 -145°; C10-C12-C13-O14 152°; hydrogen bond O15-H···O11 1.73 Å,1.34